Deprotonation enthalpies, computed (isolated molecules, 298.15 K, from a machine-learned potential, ±0.5 kcal/mol)

**N#Cc1nc(NN)cs1**

| ion formed | atom | deprotonation enthalpy (kcal/mol) |
| --- | --- | --- |
| N#Cc1nc([N-]N)cs1 | N | 350.5 |
| N#Cc1nc(N[NH-])cs1 | N | 369.3 |

**N#Cc1ncc(N)nn1**

| ion formed | atom | deprotonation enthalpy (kcal/mol) |
| --- | --- | --- |
| N#Cc1ncc([NH-])nn1 | N | 332.1 |

**N#Cc1nccnc1N**

| ion formed | atom | deprotonation enthalpy (kcal/mol) |
| --- | --- | --- |
| N#Cc1nccnc1[NH-] | N | 343.7 |